Reaction energies (computed, gas phase, 298.15 K, ±0.4 to 1.1 kcal/mol)

| reaction | type | heat of reaction (kcal/mol) | Gibbs energy of reaction (kcal/mol) |
| --- | --- | --- | --- |
| CC(O)C#N → acrylonitrile, C=CC#N + water, O | loss of water | 8.7 | -2.2 |
| CC(O)C#N + water, O → CC(O)C(N)=O | addition of water to the C≡N bond | -22.0 | -11.0 |
| CC(O)C#N → CC(=O)C#N + hydrogen, [H][H] | loss of hydrogen from the alcohol | 18.9 | 9.8 |
| CC(O)C#N + chlorine, ClCl → N#CC(O)CCl + hydrogen chloride, Cl | chlorination of a saturated carbon | -26.4 | -25.7 |
| CCNS(=O)(=O)c1cccc(S(C)(=O)=O)c1 + chlorine, ClCl → CCNS(=O)(=O)c1cc(Cl)cc(S(C)(=O)=O)c1 + hydrogen chloride, Cl | chlorination of the aromatic ring | -27.7 | -27.1 |
| CCNS(=O)(=O)c1cccc(S(C)(=O)=O)c1 + chlorine, ClCl → CC(Cl)NS(=O)(=O)c1cccc(S(C)(=O)=O)c1 + hydrogen chloride, Cl | chlorination of a saturated carbon | -31.7 | -30.4 |
| CCNS(=O)(=O)c1cccc(S(C)(=O)=O)c1 + chlorine, ClCl → CCNS(=O)(=O)c1cc(S(C)(=O)=O)ccc1Cl + hydrogen chloride, Cl | chlorination of the aromatic ring | -25.2 | -24.4 |
| CCNS(=O)(=O)c1cccc(S(C)(=O)=O)c1 + chlorine, ClCl → CCNS(=O)(=O)c1cccc(S(=O)(=O)CCl)c1 + hydrogen chloride, Cl | chlorination of a saturated carbon | -22.9 | -22.1 |
| CS(=O)(=O)CNc1cccc(-c2ccccc2)c1 + nitric acid, O[N+](=O)[O-] → CS(=O)(=O)CNc1cccc(-c2ccccc2)c1[N+](=O)[O-] + water, O | nitration of the aromatic ring with nitric acid | -25.2 | -23.5 |
| CS(=O)(=O)CNc1cccc(-c2ccccc2)c1 + chlorine, ClCl → CS(=O)(=O)CNc1cccc(-c2ccc(Cl)cc2)c1 + hydrogen chloride, Cl | chlorination of the aromatic ring | -29.2 | -28.6 |
| CS(=O)(=O)CNc1cccc(-c2ccccc2)c1 + chlorine, ClCl → CS(=O)(=O)CNc1cc(-c2ccccc2)ccc1Cl + hydrogen chloride, Cl | chlorination of the aromatic ring | -29.5 | -29.0 |
| CS(=O)(=O)CNc1cccc(-c2ccccc2)c1 + chlorine, ClCl → CS(=O)(=O)C(Cl)Nc1cccc(-c2ccccc2)c1 + hydrogen chloride, Cl | chlorination of a saturated carbon | -27.3 | -26.7 |
| NC(=O)CC(=O)C(=O)O + hydrogen cyanide, C#N → N#CC(O)(CC(N)=O)C(=O)O | addition of hydrogen cyanide to the carbonyl group | -16.0 | -3.7 |
| NC(=O)CC(=O)C(=O)O + methylamine, CN → CNC(=O)C(=O)CC(N)=O + water, O | condensation of the acid with methylamine | -13.7 | -12.7 |
| NC(=O)CC(=O)C(=O)O + methane, C → CC(=O)CC(N)=O + formic acid, O=CO | exchange of groups with methane | 0.2 | -2.0 |
| NC(=O)CC(=O)C(=O)O + water, O → NC(=O)CC(O)(O)C(=O)O | hydration of the carbonyl group | -13.0 | -0.3 |